Bonds broken and formed, computed (isolated molecules, 298.15 K, bond dissociation enthalpies in kcal/mol, from a machine-learned potential, ±0.5 kcal/mol)

C=Cc1nc(-c2ccccc2)co1 + ClCl -> Clc1nc(-c2ccccc2)co1 + C=CCl; broken C-C in C=Cc1nc(-c2ccccc2)co1 125.7, Cl-Cl in ClCl 57.8; formed C-Cl in Clc1nc(-c2ccccc2)co1 99.6, C-Cl in C=CCl 94.6; ΔH 183.5 - 194.2 = -10.7 kcal/mol

CC(N)P(C)C + Br -> CBr + CP(C)CN; broken C-C in CC(N)P(C)C 78.5, Br-H in Br 87.2; formed C-Br in CBr 70.2, C-H in CP(C)CN 88.1; ΔH 165.7 - 158.3 = 7.4 kcal/mol

O=CC=C[N+](=O)[O-] + Br -> O=CBr + C=C[N+](=O)[O-]; broken C-C in O=CC=C[N+](=O)[O-] 95.6, Br-H in Br 87.2; formed C-Br in O=CBr 67.7, C-H in C=C[N+](=O)[O-] 113.9; ΔH 182.8 - 181.6 = 1.2 kcal/mol

CCOc1cc(F)c(C(C=O)C(N)=O)nn1 + ClCl -> CCOc1cc(F)c(C(Cl)(C=O)C(N)=O)nn1 + Cl; broken C-H in CCOc1cc(F)c(C(C=O)C(N)=O)nn1 86.8, Cl-Cl in ClCl 57.8; formed C-Cl in CCOc1cc(F)c(C(Cl)(C=O)C(N)=O)nn1 64.9, H-Cl in Cl 103.0; ΔH 144.6 - 167.9 = -23.3 kcal/mol